Computed conformers (gas phase, atoms numbered as in the SMILES, hydrogens last, ±0.1 kcal/mol)

CC(C)[C@@H]1CC(=O)N(C(N)=O)C1:

{"conformer": "1", "shape": "C1-C2-C4-C5 177°; C6-N8-C9-N10 6°; N8-C9-N10-H23 -177°; hydrogen bond N10-H···O7 1.91 Å", "delta_e_kcal_per_mol": 0.00}
{"conformer": "2", "shape": "C1-C2-C4-C5 -173°; C6-N8-C9-N10 -3°; N8-C9-N10-H23 179°; hydrogen bond N10-H···O7 1.91 Å", "delta_e_kcal_per_mol": 0.85}
{"conformer": "3", "shape": "C1-C2-C4-C5 56°; C6-N8-C9-N10 -4°; N8-C9-N10-H23 177°; hydrogen bond N10-H···O7 1.91 Å", "delta_e_kcal_per_mol": 0.91}
{"conformer": "4", "shape": "C1-C2-C4-C5 57°; C6-N8-C9-N10 6°; N8-C9-N10-H23 -177°; hydrogen bond N10-H···O7 1.91 Å", "delta_e_kcal_per_mol": 1.52}
{"conformer": "5", "shape": "C1-C2-C4-C5 60°; C6-N8-C9-N10 7°; N8-C9-N10-H23 -178°; hydrogen bond N10-H···O7 1.91 Å", "delta_e_kcal_per_mol": 1.63}

C#Cc1cc2c(c(N(C)C)c1)CN(C)C[C@@H]2[C@@H](N)S(C)(=O)=O:

{"conformer": "1", "shape": "C6-C7-N8-C9 154°; C15-C16-C17-N18 -61°; C16-C17-N18-H41 46°; C16-C17-S19-C20 61°; hydrogen bond N18-H···N13 2.19 Å", "delta_e_kcal_per_mol": 0.00}
{"conformer": "2", "shape": "C6-C7-N8-C9 83°; C15-C16-C17-N18 -61°; C16-C17-N18-H41 23°; C16-C17-S19-C20 -98°; hydrogen bond N18-H···N13 2.15 Å", "delta_e_kcal_per_mol": 1.11}
{"conformer": "3", "shape": "C6-C7-N8-C9 67°; C15-C16-C17-N18 154°; C16-C17-N18-H41 64°; C16-C17-S19-C20 -77°", "delta_e_kcal_per_mol": 1.59}
{"conformer": "4", "shape": "C6-C7-N8-C9 148°; C15-C16-C17-N18 -62°; C16-C17-N18-H41 78°; C16-C17-S19-C20 161°", "delta_e_kcal_per_mol": 3.43}
{"conformer": "5", "shape": "C6-C7-N8-C9 47°; C15-C16-C17-N18 -66°; C16-C17-N18-H41 -60°; C16-C17-S19-C20 165°", "delta_e_kcal_per_mol": 4.60}

CS[C@@H]1C[C@@H]2C[C@@H]([C@@H](C)[C@H]3CCN[C@@H](CCO)C3)CCN[C@@H]2[C@H]1C:

{"conformer": "1", "shape": "C1-S2-C3-C4 54°; C6-C7-C8-C9 61°; C7-C8-C10-C11 52°; N13-C14-C15-C16 66°; C14-C15-C16-O17 -60°; C8 on C10 equatorial; C15 on C14 equatorial; hydrogen bond O17-H···N13 1.98 Å", "delta_e_kcal_per_mol": 0.00}
{"conformer": "2", "shape": "C1-S2-C3-C4 -176°; C6-C7-C8-C9 60°; C7-C8-C10-C11 51°; N13-C14-C15-C16 -63°; C14-C15-C16-O17 67°; C8 on C10 equatorial; C15 on C14 equatorial; hydrogen bond O17-H···N13 1.98 Å", "delta_e_kcal_per_mol": 0.51}
{"conformer": "3", "shape": "C1-S2-C3-C4 65°; C6-C7-C8-C9 169°; C7-C8-C10-C11 167°; N13-C14-C15-C16 -172°; C14-C15-C16-O17 57°; C8 on C10 equatorial; C15 on C14 equatorial", "delta_e_kcal_per_mol": 0.76}
{"conformer": "4", "shape": "C1-S2-C3-C4 55°; C6-C7-C8-C9 58°; C7-C8-C10-C11 144°; N13-C14-C15-C16 -68°; C14-C15-C16-O17 66°; C8 on C10 equatorial; C15 on C14 equatorial; hydrogen bond N13-H···O17 2.18 Å", "delta_e_kcal_per_mol": 4.06}
{"conformer": "5", "shape": "C1-S2-C3-C4 -69°; C6-C7-C8-C9 59°; C7-C8-C10-C11 50°; N13-C14-C15-C16 -173°; C14-C15-C16-O17 176°; C8 on C10 equatorial; C15 on C14 equatorial", "delta_e_kcal_per_mol": 4.58}

O=C(CB(O)O)CB(O)O:

{"conformer": "1", "shape": "O1-C2-C3-B4 -37°; C2-C3-B4-O5 -156°; C3-B4-O5-H13 -178°; C3-B4-O6-H14 -2°; O1-C2-C7-B8 34°; hydrogen bond O6-H···O1 1.93 Å; hydrogen bond O9-H···O1 1.92 Å", "delta_e_kcal_per_mol": 0.00}
{"conformer": "2", "shape": "O1-C2-C3-B4 -48°; C2-C3-B4-O5 -152°; C3-B4-O5-H13 -178°; C3-B4-O6-H14 -3°; O1-C2-C7-B8 102°; hydrogen bond O6-H···O1 1.95 Å", "delta_e_kcal_per_mol": 2.86}
{"conformer": "3", "shape": "O1-C2-C3-B4 103°; C2-C3-B4-O5 7°; C3-B4-O5-H13 -180°; C3-B4-O6-H14 -180°; O1-C2-C7-B8 -46°; hydrogen bond O9-H···O1 1.93 Å", "delta_e_kcal_per_mol": 5.14}
{"conformer": "4", "shape": "O1-C2-C3-B4 50°; C2-C3-B4-O5 149°; C3-B4-O5-H13 -4°; C3-B4-O6-H14 3°; O1-C2-C7-B8 -101°; hydrogen bond O6-H···O1 1.97 Å", "delta_e_kcal_per_mol": 5.44}

CO/C(CN)=N/CC1CCC1:

{"conformer": "1", "shape": "C1-O2-C3-C4 177°; O2-C3-C4-N5 -65°; C3-C4-N5-H17 -60°; C3-N6-C7-C8 -103°; N6-C7-C8-C9 75°", "delta_e_kcal_per_mol": 0.00}
{"conformer": "2", "shape": "C1-O2-C3-C4 -176°; O2-C3-C4-N5 87°; C3-C4-N5-H17 58°; C3-N6-C7-C8 121°; N6-C7-C8-C9 52°", "delta_e_kcal_per_mol": 0.34}
{"conformer": "3", "shape": "C1-O2-C3-C4 176°; O2-C3-C4-N5 -78°; C3-C4-N5-H17 58°; C3-N6-C7-C8 99°; N6-C7-C8-C9 167°", "delta_e_kcal_per_mol": 0.73}
{"conformer": "4", "shape": "C1-O2-C3-C4 179°; O2-C3-C4-N5 6°; C3-C4-N5-H17 -56°; C3-N6-C7-C8 109°; N6-C7-C8-C9 -56°", "delta_e_kcal_per_mol": 0.79}
{"conformer": "5", "shape": "C1-O2-C3-C4 177°; O2-C3-C4-N5 -68°; C3-C4-N5-H17 177°; C3-N6-C7-C8 -83°; N6-C7-C8-C9 -64°", "delta_e_kcal_per_mol": 1.11}

CO/C(CN)=N\CC1CCC1:

{"conformer": "1", "shape": "C1-O2-C3-C4 0°; O2-C3-C4-N5 -180°; C3-C4-N5-H17 56°; C3-N6-C7-C8 -180°; N6-C7-C8-C9 53°", "delta_e_kcal_per_mol": 0.00}
{"conformer": "2", "shape": "C1-O2-C3-C4 -8°; O2-C3-C4-N5 178°; C3-C4-N5-H17 48°; C3-N6-C7-C8 -173°; N6-C7-C8-C9 174°", "delta_e_kcal_per_mol": 0.31}
{"conformer": "3", "shape": "C1-O2-C3-C4 -5°; O2-C3-C4-N5 179°; C3-C4-N5-H17 -57°; C3-N6-C7-C8 98°; N6-C7-C8-C9 -179°", "delta_e_kcal_per_mol": 0.42}
{"conformer": "4", "shape": "C1-O2-C3-C4 -3°; O2-C3-C4-N5 -178°; C3-C4-N5-H17 57°; C3-N6-C7-C8 87°; N6-C7-C8-C9 170°", "delta_e_kcal_per_mol": 0.58}
{"conformer": "5", "shape": "C1-O2-C3-C4 -5°; O2-C3-C4-N5 -177°; C3-C4-N5-H17 59°; C3-N6-C7-C8 103°; N6-C7-C8-C9 51°", "delta_e_kcal_per_mol": 0.61}